# Computed conformers of CS[C@@H]1C[C@@H](S)C[C@H]1C#N (gas phase, atoms numbered as in the SMILES, hydrogens last, machine-learned potential, ±0.4 kJ/mol)

conformer,shape,energy above the lowest (kJ/mol)
1,C1-S2-C3-C4 179°; C4-C5-S6-H18 -176°,0.00
2,C1-S2-C3-C4 180°; C4-C5-S6-H18 -66°,0.43
3,C1-S2-C3-C4 -73°; C4-C5-S6-H18 60°,2.76
4,C1-S2-C3-C4 -172°; C4-C5-S6-H18 -172°,4.18
5,C1-S2-C3-C4 54°; C4-C5-S6-H18 59°,5.07